**Computed reaction thermochemistry (isolated molecules, 298.15 K, machine-learned potential, ±3 kJ/mol)**

| reaction | type | ΔH (kJ/mol) | Gibbs energy of reaction (kJ/mol) | log10 K |
| --- | --- | --- | --- | --- |
| CCc1cc(N(C)C)n[nH]1 + O[N+](=O)[O-] (nitric acid) = CCc1[nH]nc(N(C)C)c1[N+](=O)[O-] + O (water) | nitration of the aromatic ring with nitric acid | -120.0 | -109.1 | 19.1 |
| CCc1cc(N(C)C)n[nH]1 + ClCl (chlorine) = CN(C)c1cc(CCCl)[nH]n1 + Cl (hydrogen chloride) | chlorination of a saturated carbon | -121.5 | -117.0 | 20.5 |